A relaxed molecule: calculated positions (Å); atoms in the order of the SMILES, hydrogens last

atom x y z
C1 -0.108 -1.553 3.040
C2 1.221 -1.156 2.948
C3 1.880 -1.198 1.725
C4 1.220 -1.630 0.575
C5 1.902 -1.606 -0.765
C6 1.514 -0.393 -1.613
S7 2.026 1.206 -0.937
C8 0.594 1.663 0.080
C9 -0.699 1.732 -0.682
C10 -0.830 2.481 -1.849
C11 -2.055 2.511 -2.498
N12 -3.141 1.852 -2.078
C13 -3.006 1.136 -0.962
C14 -1.823 1.044 -0.236
C15 -0.111 -2.033 0.679
C16 -0.773 -1.998 1.901
H17 -0.620 -1.523 3.992
H18 1.746 -0.815 3.830
H19 2.912 -0.880 1.653
H20 1.636 -2.506 -1.326
H21 2.983 -1.614 -0.629
H22 1.996 -0.457 -2.588
H23 0.437 -0.363 -1.785
H24 0.857 2.650 0.464
H25 0.501 0.986 0.927
H26 0.017 3.020 -2.254
H27 -2.175 3.091 -3.405
H28 -3.889 0.604 -0.629
H29 -1.777 0.440 0.660
H30 -0.635 -2.375 -0.204
H31 -1.803 -2.318 1.967

Bonds of each atom but hydrogen, with their lengths:
C1: C2 1.390, C16 1.392, H17 1.081
C2: C1 1.390, C3 1.390, H18 1.082
C3: C2 1.390, C4 1.395, H19 1.082
C4: C3 1.395, C5 1.504, C15 1.395
C5: C4 1.504, C6 1.530, H20 1.093, H21 1.090
C6: C5 1.530, S7 1.810, H22 1.090, H23 1.091
S7: C6 1.810, C8 1.815
C8: S7 1.815, C9 1.502, H24 1.091, H25 1.088
C9: C8 1.502, C10 1.393, C14 1.391
C10: C9 1.393, C11 1.387, H26 1.083
C11: C10 1.387, N12 1.338, H27 1.083
N12: C11 1.338, C13 1.333
C13: N12 1.333, C14 1.391, H28 1.083
C14: C9 1.391, C13 1.391, H29 1.082
C15: C4 1.395, C16 1.390, H30 1.082
C16: C1 1.392, C15 1.390, H31 1.081

Aromatic bonds: C1:C2, C1:C16, C2:C3, C3:C4, C4:C15, C9:C10, C9:C14, C10:C11, C11:N12, N12:C13, C13:C14, C15:C16

SMILES: c1ccc(CCSCc2ccncc2)cc1